Calculated isomers (isolated molecules, 298.15 K):

**C8H10O (±0.8 kJ/mol)**

isomer                          ΔH relative to the lowest isomer listed (kJ/mol)
CO[C@@H]1[C@@H]2C=CC=C[C@@H]21  3.9
CO[C@H]1[C@@H]2C=CC=C[C@@H]21   0.0

**C14H18O3S (±1.2 kJ/mol)**

isomer                                     ΔH relative to the lowest isomer listed (kJ/mol)
CS(=O)(=O)[C@@H]1C[C@@H](Cc2ccccc2)CCC1=O  0.0
CS(=O)(=O)[C@@H]1C[C@H](Cc2ccccc2)CCC1=O   9.3

**C6H12N2O4S (±2 kJ/mol)**

isomer                                      ΔH relative to the lowest isomer listed (kJ/mol)
CN(CC(N)=O)C(=O)CS(C)(=O)=O                 0.0
CC(=O)CS(=O)(=O)NCNC(C)=O                   22.3
CO/C(CC(N)=O)=N/CS(C)(=O)=O                 71.4
CC(=O)NCN(C=O)CS(C)(=O)=O                   15.2
CC(=O)NCC(=N)OCS(C)(=O)=O                   77.9
CS(=O)(=O)[C@@H]1CCC[C@@H]([N+](=O)[O-])N1  324.7
CC(=O)[C@@H](N)C(=O)NCS(C)(=O)=O            35.6
CC(=O)CNC(=O)[C@@H](N)S(C)(=O)=O            36.6

**C5H9F3N2O (±2 kJ/mol)**

isomer                     ΔH relative to the lowest isomer listed (kJ/mol)
N[C@@H]1CN(C(F)(F)F)CCO1   80.5
CCNC(=O)[C@@H](N)C(F)(F)F  14.3
C[C@@H](N)C(=O)NCC(F)(F)F  0.0
NN1CCO[C@@H](C(F)(F)F)C1   197.2